## Conformers (computed, isolated molecules, atoms numbered as in the SMILES, hydrogens last, ±0.1 kcal/mol)

### NC[C@@H]1CC[C@H]2CNCO[C@@H]2C1

conformer	shape	energy above the lowest (kcal/mol)
1	H13-N1-C2-C3 -72°; N1-C2-C3-C4 -174°; C2 on C3 equatorial; C7 on C6 equatorial; O10 on C11 equatorial; C5 on C6 equatorial; C12 on C11 equatorial	0.00
2	H13-N1-C2-C3 -62°; N1-C2-C3-C4 -175°; C2 on C3 equatorial; C7 on C6 equatorial; O10 on C11 equatorial; C5 on C6 equatorial; C12 on C11 equatorial	0.02
3	H13-N1-C2-C3 173°; N1-C2-C3-C4 -62°; C2 on C3 equatorial; C7 on C6 equatorial; O10 on C11 equatorial; C5 on C6 equatorial; C12 on C11 equatorial	0.02
4	H13-N1-C2-C3 -77°; N1-C2-C3-C4 61°; C2 on C3 equatorial; C7 on C6 equatorial; O10 on C11 equatorial; C5 on C6 equatorial; C12 on C11 equatorial	0.64
5	H13-N1-C2-C3 -62°; N1-C2-C3-C4 -175°; C2 on C3 equatorial; C7 on C6 equatorial; O10 on C11 equatorial; C5 on C6 equatorial; C12 on C11 equatorial	3.28

### NC[C@@H]1CC[C@H]2CNCO[C@H]2C1

conformer	shape	energy above the lowest (kcal/mol)
1	H13-N1-C2-C3 175°; N1-C2-C3-C4 -63°; C2 on C3 equatorial; C7 on C6 equatorial; O10 on C11 axial; C5 on C6 axial; C12 on C11 equatorial	0.00
2	H13-N1-C2-C3 -63°; N1-C2-C3-C4 -174°; C2 on C3 equatorial; C7 on C6 equatorial; O10 on C11 axial; C5 on C6 axial; C12 on C11 equatorial	0.09
3	H13-N1-C2-C3 -62°; N1-C2-C3-C4 -175°; C2 on C3 equatorial; C7 on C6 equatorial; O10 on C11 axial; C5 on C6 axial; C12 on C11 equatorial	3.12
4	H13-N1-C2-C3 64°; N1-C2-C3-C4 -177°; C2 on C3 equatorial; C7 on C6 equatorial; O10 on C11 axial; C5 on C6 axial; C12 on C11 equatorial	3.17
5	H13-N1-C2-C3 -172°; N1-C2-C3-C4 -63°; C2 on C3 equatorial; C7 on C6 equatorial; O10 on C11 axial; C5 on C6 axial; C12 on C11 equatorial	3.41

### NC[C@@H]1CC[C@@H]2COCC[C@]12N

conformer	shape	energy above the lowest (kcal/mol)
1	H13-N1-C2-C3 66°; N1-C2-C3-C4 -178°; C10-C11-N12-H29 173°; C5 on C6 axial; N12 on C11 axial; C3 on C11 equatorial	0.00
2	H13-N1-C2-C3 -55°; N1-C2-C3-C4 -170°; C10-C11-N12-H29 65°; C5 on C6 axial; N12 on C11 axial; C3 on C11 equatorial; hydrogen bond N1-H···N12 2.29 Å	0.65
3	H13-N1-C2-C3 63°; N1-C2-C3-C4 -68°; C10-C11-N12-H29 -180°; C5 on C6 axial; N12 on C11 axial; C3 on C11 equatorial	1.30
4	H13-N1-C2-C3 -43°; N1-C2-C3-C4 -174°; C10-C11-N12-H29 61°; C5 on C6 axial; N12 on C11 axial; C3 on C11 equatorial	1.40
5	H13-N1-C2-C3 -57°; N1-C2-C3-C4 -64°; C10-C11-N12-H29 -62°; C5 on C6 axial; N12 on C11 axial; C3 on C11 equatorial	1.57

### NC[C@@H]1CC[C@H]2COCC[C@@]12N

conformer	shape	energy above the lowest (kcal/mol)
1	H13-N1-C2-C3 180°; N1-C2-C3-C4 177°; C10-C11-N12-H29 55°; C5 on C6 equatorial; N12 on C11 equatorial; C3 on C11 axial	0.00
2	H13-N1-C2-C3 -66°; N1-C2-C3-C4 -65°; C10-C11-N12-H29 -61°; C5 on C6 equatorial; N12 on C11 equatorial; C3 on C11 axial	1.28
3	H13-N1-C2-C3 61°; N1-C2-C3-C4 -63°; C10-C11-N12-H29 -177°; C5 on C6 equatorial; N12 on C11 equatorial; C3 on C11 axial	1.84
4	H13-N1-C2-C3 -64°; N1-C2-C3-C4 -63°; C10-C11-N12-H29 177°; C5 on C6 equatorial; N12 on C11 equatorial; C3 on C11 axial	2.04
5	H13-N1-C2-C3 54°; N1-C2-C3-C4 -172°; C10-C11-N12-H29 -60°; C5 on C6 equatorial; N12 on C11 equatorial; C3 on C11 axial	2.50

### NC[C@@H]1CC[C@H]2COCC[C@]12N

conformer	shape	energy above the lowest (kcal/mol)
1	H13-N1-C2-C3 -176°; N1-C2-C3-C4 -165°; C10-C11-N12-H29 50°; C5 on C6 equatorial; N12 on C11 axial; C3 on C11 equatorial	0.00
2	H13-N1-C2-C3 59°; N1-C2-C3-C4 -64°; C10-C11-N12-H29 49°; C5 on C6 equatorial; N12 on C11 axial; C3 on C11 equatorial	0.01
3	H13-N1-C2-C3 178°; N1-C2-C3-C4 59°; C10-C11-N12-H29 52°; C5 on C6 equatorial; N12 on C11 axial; C3 on C11 equatorial	0.62
4	H13-N1-C2-C3 -180°; N1-C2-C3-C4 -167°; C10-C11-N12-H29 -177°; C5 on C6 equatorial; N12 on C11 axial; C3 on C11 equatorial	0.77
5	H13-N1-C2-C3 -55°; N1-C2-C3-C4 55°; C10-C11-N12-H29 49°; C5 on C6 equatorial; N12 on C11 axial; C3 on C11 equatorial	1.48

### NC[C@@H]1CC[C@@H]2NCC[C@H]12

conformer	shape	energy above the lowest (kcal/mol)
1	H11-N1-C2-C3 63°; N1-C2-C3-C4 179°	0.00
2	H11-N1-C2-C3 58°; N1-C2-C3-C4 -180°	0.17
3	H11-N1-C2-C3 -56°; N1-C2-C3-C4 -65°	0.46
4	H11-N1-C2-C3 178°; N1-C2-C3-C4 -64°	0.60
5	H11-N1-C2-C3 -57°; N1-C2-C3-C4 -65°	1.20